Electron affinities of radicals (calculated, gas phase, 298.15 K, machine-learned potential, ±0.4 kcal/mol)

{"radical": "[O]CC(CO)OC(F)(F)F", "anion": "[O-]CC(CO)OC(F)(F)F", "electron_affinity_kcal_per_mol": 68.1}
{"radical": "[O]CC(CO)c1ccc(F)cc1", "anion": "[O-]CC(CO)c1ccc(F)cc1", "electron_affinity_kcal_per_mol": 67.0}
{"radical": "[C]#CCC(Cl)CO", "anion": "[C-]#CCC(Cl)CO", "electron_affinity_kcal_per_mol": 83.0}
{"radical": "C#CCC(Cl)C[O]", "anion": "C#CCC(Cl)C[O-]", "electron_affinity_kcal_per_mol": 58.5}
{"radical": "C=C(C)C(Cl)C[O]", "anion": "C=C(C)C(Cl)C[O-]", "electron_affinity_kcal_per_mol": 55.4}
{"radical": "C=CCC(Cl)C[O]", "anion": "C=CCC(Cl)C[O-]", "electron_affinity_kcal_per_mol": 55.7}
{"radical": "[CH2]C(=O)NC(Cl)CO", "anion": "[CH2-]C(=O)NC(Cl)CO", "electron_affinity_kcal_per_mol": 46.9}
{"radical": "CC(=O)[N]C(Cl)CO", "anion": "CC(=O)[N-]C(Cl)CO", "electron_affinity_kcal_per_mol": 82.6}
{"radical": "CC(C)C(Cl)C[O]", "anion": "CC(C)C(Cl)C[O-]", "electron_affinity_kcal_per_mol": 54.2}
{"radical": "COc1ccc(C(Cl)C[O])cc1", "anion": "COc1ccc(C(Cl)C[O-])cc1", "electron_affinity_kcal_per_mol": 56.4}